Calculated reaction thermochemistry (gas phase, 298.15 K, machine-learned potential, ±0.6 kcal/mol)

reaction: type, ΔH (kcal/mol)
- C=CC1CCCCC1N + ClCl -> C=CC1CCCC(Cl)C1N + Cl: chlorination of a saturated carbon, -32.0
- C=CC1CCCCC1N + ClCl -> C=CC1CCC(Cl)CC1N + Cl: chlorination of a saturated carbon, -32.0
- C=CC1CCCCC1N + Cl -> NC1CCCCC1CCCl: addition of hydrogen chloride to the C=C bond, -13.5
- C=CC1CCCCC1N + O -> CC(O)C1CCCCC1N: addition of water to the C=C bond, -10.0
- C=CC1CCCCC1O + O -> CC(O)C1CCCCC1O: addition of water to the C=C bond, -11.8
- C=CC1CCCCC1O + C -> C=C + CC1CCCCC1O: exchange of groups with methane, 6.2
- C=CC1CCCCC1O -> C=CC1C=CCCC1 + O: loss of water, 12.4
- C=CC1CCCCC1O + ClCl -> C=CC1CC(Cl)CCC1O + Cl: chlorination of a saturated carbon, -31.9
- CC1CCCCC1Br -> CC1C=CCCC1 + Br: loss of hydrogen bromide, 18.7
- CC1CCCCC1Br -> CC1=CCCCC1 + Br: loss of hydrogen bromide, 16.8
- CC1CCCCC1Br + N -> CC1CCCCC1N + Br: exchange of bromine for amino, 5.9
- CC1CCCCC1Br + ClCl -> CC1CC(Cl)CCC1Br + Cl: chlorination of a saturated carbon, -32.2
- CC1CCCCC1C#N + O -> CC1CCCCC1C(N)=O: addition of water to the C≡N bond, -16.3
- CC1CCCCC1C#N + ClCl -> CC1CCC(Cl)CC1C#N + Cl: chlorination of a saturated carbon, -31.4
- CC1CCCCC1C#N + ClCl -> CC1CCCC(Cl)C1C#N + Cl: chlorination of a saturated carbon, -30.1
- CC1CCCCC1C#N + C -> C#N + CC1CCCCC1C: exchange of groups with methane, 11.0